**Isomers of C12H13N3O6S (calculated, gas phase, 298.15 K, from a machine-learned potential, ±4 kJ/mol)**

| isomer | ΔH relative to the lowest isomer listed (kJ/mol) |
| --- | --- |
| CC(=O)NS(=O)(=O)c1ncc2occc2c1[C@H](CO)C(N)=O | 0.0 |
| O=C(CNCc1ccoc1C(=O)O)Nc1coc(NO)c1S | 229.2 |